# Geometry and vibrations (computed, gas phase, Å, at the energy minimum)

## N#CN1CO[C@@H](OC[C@H](/C=N/O)S(N)(=O)=O)C1, C7H12N4O5S

Frequencies (harmonic, cm-1): 9, 36, 54, 76, 85, 98, 119, 148, 166, 186, 207, 233, 245, 272, 274, 316, 338, 356, 390, 409, 421, 495, 522, 532, 549, 576, 588, 623, 628, 733, 743, 809, 851, 906, 928, 942, 960, 969, 990, 1012, 1065, 1092, 1095, 1101, 1110, 1140, 1159, 1170, 1176, 1228, 1236, 1248, 1279, 1291, 1310, 1344, 1355, 1367, 1385, 1398, 1431, 1436, 1448, 1510, 1518, 1555, 1574, 1702, 2280, 3043, 3049, 3070, 3079, 3092, 3115, 3143, 3146, 3146, 3524, 3647, 3843
Zero-point energy: 578.4 kJ/mol
Entropy at 298.15 K (vibrations below 60 cm^-1 counted as 60): 557.5 J/(mol K)
Rotational constants (GHz): 0.663, 0.274, 0.234

29
C7H12N4O5S
N 4.58 -2.23 -1.36
C 3.50 -1.85 -1.16
N 2.27 -1.38 -0.89
C 1.23 -2.37 -0.52
O 0.16 -2.11 -1.40
C 0.21 -0.73 -1.67
O -0.22 0.04 -0.59
C -1.57 -0.18 -0.23
C -1.85 0.58 1.05
C -1.90 2.07 0.92
N -1.96 2.59 -0.24
O -2.04 3.98 -0.16
S -0.70 0.12 2.35
N 0.66 0.94 1.97
O -1.17 0.69 3.57
O -0.51 -1.30 2.23
C 1.68 -0.44 -1.86
H 0.93 -2.22 0.51
H 1.58 -3.39 -0.69
H -0.41 -0.55 -2.55
H -2.23 0.18 -1.02
H -1.74 -1.24 -0.06
H -2.80 0.23 1.47
H -1.91 2.69 1.81
H -2.07 4.25 -1.08
H 1.13 1.26 2.81
H 1.25 0.46 1.31
H 1.99 -0.67 -2.88
H 1.93 0.59 -1.62

## N#CNC(=O)[C@@H]1CC[C@@H](F)[C@@H](S)[C@@H]1OC(F)(F)F, C9H10F4N2O2S

Frequencies (harmonic, cm-1): 5, 31, 48, 73, 84, 92, 121, 135, 156, 185, 196, 234, 246, 285, 288, 303, 354, 374, 425, 443, 478, 489, 502, 527, 552, 584, 620, 633, 674, 696, 708, 736, 776, 821, 868, 886, 913, 923, 976, 997, 1022, 1070, 1086, 1098, 1110, 1130, 1160, 1187, 1217, 1236, 1254, 1260, 1282, 1303, 1315, 1322, 1353, 1362, 1386, 1391, 1403, 1420, 1440, 1459, 1483, 1500, 1787, 2304, 2706, 3057, 3062, 3078, 3098, 3100, 3102, 3106, 3115, 3597
Zero-point energy: 519.2 kJ/mol
Entropy at 298.15 K (vibrations below 60 cm^-1 counted as 60): 559.9 J/(mol K)
Rotational constants (GHz): 0.444, 0.363, 0.245

28
C9H10F4N2O2S
N 3.91 1.68 0.73
C 2.95 1.47 1.34
N 1.83 1.24 2.03
C 0.62 0.78 1.50
O -0.33 0.65 2.23
C 0.61 0.52 0.01
C -0.10 1.68 -0.72
C -1.60 1.68 -0.44
C -2.22 0.35 -0.81
F -2.05 0.17 -2.19
C -1.57 -0.82 -0.09
S -2.33 -2.40 -0.54
C -0.06 -0.82 -0.31
O 0.50 -1.83 0.54
C 1.48 -2.58 0.02
F 1.09 -3.26 -1.06
F 1.89 -3.43 0.94
F 2.53 -1.83 -0.36
H 1.82 1.43 3.02
H 1.64 0.47 -0.35
H 0.34 2.63 -0.43
H 0.07 1.56 -1.79
H -2.09 2.46 -1.02
H -1.80 1.86 0.62
H -3.29 0.33 -0.63
H -1.76 -0.70 0.97
H -2.26 -2.21 -1.87
H 0.15 -1.06 -1.35

## N#CNC(=O)[C@@H]1CC[C@@H](F)[C@@H](S)[C@H]1OC(F)(F)F, C9H10F4N2O2S

Frequencies (harmonic, cm-1): 26, 29, 43, 51, 72, 76, 133, 139, 168, 186, 208, 222, 235, 247, 285, 298, 330, 377, 417, 426, 446, 474, 490, 499, 526, 564, 592, 636, 652, 678, 700, 743, 803, 854, 882, 914, 925, 948, 987, 1025, 1057, 1060, 1071, 1101, 1115, 1136, 1177, 1192, 1203, 1209, 1234, 1261, 1287, 1306, 1311, 1323, 1344, 1351, 1375, 1394, 1410, 1416, 1424, 1498, 1501, 1506, 1800, 2313, 2717, 3032, 3053, 3058, 3067, 3069, 3093, 3111, 3122, 3621
Zero-point energy: 518.1 kJ/mol
Entropy at 298.15 K (vibrations below 60 cm^-1 counted as 60): 566.8 J/(mol K)
Rotational constants (GHz): 0.514, 0.295, 0.225

28
C9H10F4N2O2S
N 4.15 -2.05 2.46
C 3.33 -1.76 1.69
N 2.38 -1.44 0.79
C 1.96 -0.13 0.62
O 2.47 0.78 1.22
C 0.82 0.04 -0.36
C 0.91 1.41 -1.03
C -0.27 1.66 -1.96
C -1.56 1.52 -1.19
F -2.65 1.74 -2.03
C -1.72 0.16 -0.53
S -1.86 -1.21 -1.72
C -0.51 -0.08 0.38
O -0.58 -1.42 0.93
C -1.00 -1.50 2.20
F -2.20 -0.94 2.38
F -0.16 -0.89 3.05
F -1.07 -2.78 2.53
H 1.83 -2.19 0.40
H 0.86 -0.75 -1.11
H 1.84 1.48 -1.59
H 0.96 2.18 -0.26
H -0.22 2.67 -2.38
H -0.27 0.95 -2.79
H -1.62 2.28 -0.41
H -2.62 0.16 0.09
H -2.66 -0.54 -2.56
H -0.53 0.64 1.19

## N#CNC(=O)[C@@H]1CC[C@@H](F)[C@H](S)[C@@H]1OC(F)(F)F, C9H10F4N2O2S

Frequencies (harmonic, cm-1): 24, 44, 57, 71, 79, 102, 132, 138, 171, 182, 193, 207, 220, 278, 307, 329, 378, 383, 422, 437, 460, 496, 501, 512, 534, 585, 629, 632, 646, 692, 711, 752, 810, 838, 883, 902, 924, 940, 948, 998, 1004, 1053, 1072, 1087, 1110, 1119, 1175, 1181, 1209, 1214, 1226, 1251, 1267, 1305, 1321, 1329, 1357, 1366, 1379, 1393, 1404, 1412, 1438, 1486, 1492, 1512, 1794, 2313, 2714, 3039, 3062, 3067, 3081, 3094, 3102, 3114, 3131, 3591
Zero-point energy: 519.3 kJ/mol
Entropy at 298.15 K (vibrations below 60 cm^-1 counted as 60): 559.3 J/(mol K)
Rotational constants (GHz): 0.416, 0.365, 0.253

28
C9H10F4N2O2S
N -0.09 -4.67 -1.31
C -0.28 -3.53 -1.25
N -0.52 -2.21 -1.18
C 0.52 -1.29 -1.29
O 1.63 -1.63 -1.60
C 0.10 0.17 -1.12
C 1.32 1.09 -1.27
C 2.23 1.03 -0.05
C 1.48 1.36 1.23
F 1.02 2.68 1.15
C 0.24 0.48 1.43
S 0.80 -1.19 1.87
C -0.62 0.54 0.18
O -1.80 -0.28 0.35
C -2.95 0.38 0.56
F -3.28 1.16 -0.48
F -3.91 -0.51 0.74
F -2.89 1.17 1.63
H -1.39 -1.91 -0.76
H -0.60 0.36 -1.93
H 1.87 0.80 -2.16
H 0.96 2.11 -1.40
H 2.66 0.03 0.05
H 3.05 1.73 -0.15
H 2.12 1.29 2.10
H -0.32 0.89 2.27
H -0.39 -1.61 2.32
H -0.95 1.58 0.06

## N#CNC(=O)N1COC[C@@H]2[C@@H]1OCN2/C=N\O, C8H11N5O4

Frequencies (harmonic, cm-1): 37, 63, 70, 84, 93, 108, 148, 178, 213, 233, 242, 256, 317, 365, 371, 385, 417, 440, 443, 481, 494, 521, 558, 571, 629, 663, 759, 776, 841, 886, 912, 921, 942, 960, 979, 1008, 1036, 1065, 1092, 1117, 1147, 1152, 1173, 1178, 1217, 1233, 1244, 1261, 1282, 1307, 1318, 1344, 1353, 1366, 1394, 1401, 1411, 1422, 1443, 1444, 1511, 1520, 1542, 1549, 1722, 1789, 2316, 2933, 2977, 3013, 3024, 3084, 3132, 3151, 3190, 3194, 3548, 3851
Zero-point energy: 567.1 kJ/mol
Entropy at 298.15 K (vibrations below 60 cm^-1 counted as 60): 521.9 J/(mol K)
Rotational constants (GHz): 0.847, 0.285, 0.217

28
C8H11N5O4
N -5.61 -0.76 0.06
C -4.45 -0.71 -0.01
N -3.11 -0.62 -0.05
C -2.42 -1.03 -1.19
O -2.97 -1.47 -2.16
N -1.04 -0.92 -1.07
C -0.33 -1.02 -2.36
O 1.03 -1.30 -2.20
C 1.73 -0.31 -1.46
C 1.07 -0.30 -0.10
C -0.38 0.08 -0.27
O -0.81 0.18 1.07
C 0.23 0.94 1.71
N 1.44 0.68 0.90
C 2.67 0.53 1.52
N 3.14 1.21 2.49
O 2.23 2.21 2.90
H -2.61 -0.32 0.77
H -0.44 -0.07 -2.91
H -0.77 -1.82 -2.93
H 2.77 -0.61 -1.43
H 1.65 0.67 -1.94
H 1.09 -1.32 0.29
H -0.46 1.07 -0.75
H -0.02 1.99 1.71
H 0.32 0.57 2.73
H 3.33 -0.21 1.11
H 2.71 2.66 3.59

## N#CNC(=O)N1COC[C@@H]2[C@H]1OCN2/C=N\O, C8H11N5O4

Frequencies (harmonic, cm-1): 39, 61, 78, 88, 99, 119, 148, 158, 183, 229, 276, 295, 326, 370, 393, 425, 437, 443, 486, 499, 556, 571, 581, 642, 673, 725, 760, 790, 817, 863, 893, 910, 918, 955, 961, 991, 1012, 1052, 1064, 1091, 1100, 1145, 1158, 1173, 1195, 1239, 1256, 1280, 1302, 1320, 1333, 1349, 1365, 1376, 1382, 1389, 1403, 1413, 1423, 1443, 1501, 1524, 1534, 1536, 1721, 1786, 2316, 2997, 3001, 3066, 3088, 3122, 3154, 3162, 3169, 3186, 3540, 3847
Zero-point energy: 569.8 kJ/mol
Entropy at 298.15 K (vibrations below 60 cm^-1 counted as 60): 514.4 J/(mol K)
Rotational constants (GHz): 1.071, 0.282, 0.239

28
C8H11N5O4
N -2.46 -1.67 4.86
C -1.94 -1.33 3.88
N -1.40 -0.93 2.72
C -0.01 -0.75 2.63
O 0.72 -0.93 3.57
N 0.41 -0.34 1.39
C 1.86 -0.13 1.29
O 2.25 -0.11 -0.04
C 1.67 1.00 -0.69
C 0.17 0.82 -0.83
C -0.51 0.28 0.46
O -1.45 -0.68 -0.01
C -0.78 -1.29 -1.11
N -0.18 -0.20 -1.84
C -0.85 0.20 -2.98
N -0.61 1.19 -3.75
O 0.50 1.94 -3.31
H -1.92 -1.09 1.87
H 2.14 0.80 1.78
H 2.35 -0.96 1.79
H 2.11 1.09 -1.68
H 1.88 1.92 -0.12
H -0.29 1.76 -1.09
H -1.09 1.05 0.96
H -1.51 -1.84 -1.71
H -0.00 -1.96 -0.73
H -1.67 -0.43 -3.31
H 0.59 2.59 -4.01